**Computed conformers (isolated molecules, atoms numbered as in the SMILES, hydrogens last, ±0.1 kcal/mol)**

CCCNS(=O)(=O)CN

conformer: shape, ΔE (kcal/mol)
- 1: C1-C2-C3-N4 179°; C2-C3-N4-S5 84°; C3-N4-S5-O6 -146°; N4-S5-C8-N9 -177°; S5-C8-N9-H20 -61°, 0.00
- 2: C1-C2-C3-N4 -63°; C2-C3-N4-S5 171°; C3-N4-S5-O6 21°; N4-S5-C8-N9 -63°; S5-C8-N9-H20 60°, 0.00
- 3: C1-C2-C3-N4 -60°; C2-C3-N4-S5 -81°; C3-N4-S5-O6 11°; N4-S5-C8-N9 178°; S5-C8-N9-H20 60°, 0.14
- 4: C1-C2-C3-N4 177°; C2-C3-N4-S5 76°; C3-N4-S5-O6 9°; N4-S5-C8-N9 179°; S5-C8-N9-H20 60°, 0.44

CCCNS(=O)(=O)CS

- 1: C1-C2-C3-N4 -179°; C2-C3-N4-S5 -165°; C3-N4-S5-O6 -178°; N4-S5-C8-S9 -57°; S5-C8-S9-H20 -59°, 0.00
- 2: C1-C2-C3-N4 63°; C2-C3-N4-S5 163°; C3-N4-S5-O6 -49°; N4-S5-C8-S9 58°; S5-C8-S9-H20 59°, 0.08
- 3: C1-C2-C3-N4 179°; C2-C3-N4-S5 -109°; C3-N4-S5-O6 41°; N4-S5-C8-S9 -60°; S5-C8-S9-H20 -59°, 0.77
- 4: C1-C2-C3-N4 -63°; C2-C3-N4-S5 168°; C3-N4-S5-O6 10°; N4-S5-C8-S9 63°; S5-C8-S9-H20 63°, 1.05
- 5: C1-C2-C3-N4 63°; C2-C3-N4-S5 164°; C3-N4-S5-O6 143°; N4-S5-C8-S9 62°; S5-C8-S9-H20 63°, 1.21

CCCNS(=O)(=O)CS(C)(=O)=O

- 1: C1-C2-C3-N4 65°; C2-C3-N4-S5 -154°; C3-N4-S5-O6 180°; N4-S5-C8-S9 -63°; S5-C8-S9-C10 -74°; hydrogen bond N4-H···O12 2.24 Å, 0.00
- 2: C1-C2-C3-N4 64°; C2-C3-N4-S5 167°; C3-N4-S5-O6 -178°; N4-S5-C8-S9 63°; S5-C8-S9-C10 74°; hydrogen bond N4-H···O11 2.20 Å, 0.02
- 3: C1-C2-C3-N4 180°; C2-C3-N4-S5 -146°; C3-N4-S5-O6 -146°; N4-S5-C8-S9 -71°; S5-C8-S9-C10 -72°, 2.42
- 4: C1-C2-C3-N4 62°; C2-C3-N4-S5 172°; C3-N4-S5-O6 -53°; N4-S5-C8-S9 -68°; S5-C8-S9-C10 -74°; hydrogen bond N4-H···O12 2.09 Å, 2.62
- 5: C1-C2-C3-N4 -179°; C2-C3-N4-S5 -172°; C3-N4-S5-O6 -86°; N4-S5-C8-S9 69°; S5-C8-S9-C10 75°; hydrogen bond N4-H···O12 2.13 Å, 2.73

CCCNS(=O)(=O)CSC

- 1: C1-C2-C3-N4 180°; C2-C3-N4-S5 163°; C3-N4-S5-O6 -49°; N4-S5-C8-S9 56°; S5-C8-S9-C10 80°, 0.00
- 2: C1-C2-C3-N4 -64°; C2-C3-N4-S5 -165°; C3-N4-S5-O6 -179°; N4-S5-C8-S9 -56°; S5-C8-S9-C10 -79°, 0.09
- 3: C1-C2-C3-N4 64°; C2-C3-N4-S5 -108°; C3-N4-S5-O6 146°; N4-S5-C8-S9 59°; S5-C8-S9-C10 81°, 0.79
- 4: C1-C2-C3-N4 62°; C2-C3-N4-S5 -131°; C3-N4-S5-O6 -18°; N4-S5-C8-S9 60°; S5-C8-S9-C10 80°, 1.14
- 5: C1-C2-C3-N4 64°; C2-C3-N4-S5 170°; C3-N4-S5-O6 -8°; N4-S5-C8-S9 -55°; S5-C8-S9-C10 96°, 2.94

CCCNS(=O)(=O)C[N+](=O)[O-]

- 1: C1-C2-C3-N4 -180°; C2-C3-N4-S5 -163°; C3-N4-S5-O6 48°; N4-S5-C8-N9 -66°; S5-C8-N9-O10 -116°, 0.00
- 2: C1-C2-C3-N4 -66°; C2-C3-N4-S5 156°; C3-N4-S5-O6 176°; N4-S5-C8-N9 66°; S5-C8-N9-O10 116°, 0.00
- 3: C1-C2-C3-N4 63°; C2-C3-N4-S5 161°; C3-N4-S5-O6 -48°; N4-S5-C8-N9 66°; S5-C8-N9-O10 -64°, 0.07
- 4: C1-C2-C3-N4 -60°; C2-C3-N4-S5 -93°; C3-N4-S5-O6 152°; N4-S5-C8-N9 68°; S5-C8-N9-O10 -73°, 1.46

CCCNS(C)(=O)=O

- 1: C1-C2-C3-N4 179°; C2-C3-N4-S5 84°; C3-N4-S5-C6 97°, 0.00
- 2: C1-C2-C3-N4 -60°; C2-C3-N4-S5 -78°; C3-N4-S5-C6 104°, 0.40
- 3: C1-C2-C3-N4 176°; C2-C3-N4-S5 76°; C3-N4-S5-C6 -103°, 0.41
- 4: C1-C2-C3-N4 64°; C2-C3-N4-S5 -167°; C3-N4-S5-C6 93°, 0.49
- 5: C1-C2-C3-N4 64°; C2-C3-N4-S5 -153°; C3-N4-S5-C6 -66°, 0.55